**Enthalpies of homolysis of CC(=O)NC1C=CC(c2ccc(C)cc2)C=C1, calculated (isolated molecules, 298.15 K, from a machine-learned potential, ±0.6 kcal/mol)**

bond: radicals formed, enthalpy of homolysis (kcal/mol)
C-H: CC(=O)NC1C=C[C](c2ccc(C)cc2)C=C1 + [H] (hydrogen atom), 70.7
C-N: CC([NH])=O + Cc1ccc(C2C=C[CH]C=C2)cc1, 72.0
C-H: CC(=O)N[C]1C=CC(c2ccc(C)cc2)C=C1 + [H] (hydrogen atom), 73.8
C-C: CC(=O)NC1C=C[CH]C=C1 + Cc1cc[c]cc1, 79.1
C-C: [CH3] (methyl radical) + Cc1ccc(C2C=CC(N[C]=O)C=C2)cc1, 88.0
C-H: [CH2]c1ccc(C2C=CC(NC(C)=O)C=C2)cc1 + [H] (hydrogen atom), 89.3
C-N: C[C]=O (acetyl radical) + Cc1ccc(C2C=CC([NH])C=C2)cc1, 97.6
C-H: [CH2]C(=O)NC1C=CC(c2ccc(C)cc2)C=C1 + [H] (hydrogen atom), 98.4
C-C: CC(=O)NC1C=CC(c2cc[c]cc2)C=C1 + [CH3] (methyl radical), 103.4
N-H: CC(=O)[N]C1C=CC(c2ccc(C)cc2)C=C1 + [H] (hydrogen atom), 108.5
C-H: CC(=O)NC1C=[C]C(c2ccc(C)cc2)C=C1 + [H] (hydrogen atom), 110.2
C-H: CC(=O)NC1[C]=CC(c2ccc(C)cc2)C=C1 + [H] (hydrogen atom), 110.6
C-H: CC(=O)NC1C=CC(c2[c]cc(C)cc2)C=C1 + [H] (hydrogen atom), 112.4
C-H: CC(=O)NC1C=CC(c2c[c]c(C)cc2)C=C1 + [H] (hydrogen atom), 112.5